Enthalpies of isomers, calculated (isolated molecules, 298.15 K)

C13H10N2 (±3 kJ/mol)

isomer: enthalpy above the lowest of these (kJ/mol)
C#CCc1cccnc1-c1ccncc1: 0
C#CCC[C@@H](C#N)c1ccc(C#N)cc1: 13

C2FN3O2S (±1.7 kJ/mol)

O=[N+]([O-])c1nsc(F)n1: 0
O=[N+]([O-])c1snnc1F: 99

C4H6ClNO2 (±0.8 kJ/mol)

O=C(O)C/N=C/CCl: 0
O=C(O)C/N=C\CCl: 10

C6H9ClO (±0.8 kJ/mol)

OC/C=C/C=C/CCl: 0
OC/C=C/C=C\CCl: 6
OC/C=C\C=C\CCl: 7
OC/C=C\C=C/CCl: 14

C15H16O (±1.1 kJ/mol)

CC(=O)C[C@H]1C=C[C@H](c2ccccc2)C=C1: 0
CC(=O)C[C@H]1C=C[C@@H](c2ccccc2)C=C1: 0

C11H13BrF3N5O2S2 (±1.4 kJ/mol)

C[C@@]1([C@@H](C#N)NS(=O)(=O)c2ncns2)CN[C@@H](Br)C[C@@H]1C(F)(F)F: 0
C[C@@]1([C@@H](C#N)NS(=O)(=O)c2ncns2)CN[C@H](Br)C[C@H]1C(F)(F)F: 12
C[C@@]1([C@@H](C#N)NS(=O)(=O)c2ncns2)CN[C@@H](Br)C[C@H]1C(F)(F)F: 13
C[C@@]1([C@@H](C#N)NS(=O)(=O)c2ncns2)CN[C@H](Br)C[C@@H]1C(F)(F)F: 30

C4H6F3NO2S (±0.9 kJ/mol)

CSC/C(=N\O)OC(F)(F)F: 0
CSC/C(=N/O)OC(F)(F)F: 4

C5H9NO2 (±1.5 kJ/mol)

C[C@@H](C=O)CC(N)=O: 0
O=C1CCCN1CO: 7
CC(=O)N1CCOC1: 66
NCCO/C=C/C=O: 157
NC[C@@H](C=O)[C@H]1CO1: 205